Geometry (calculated, isolated molecules, Å, at the energy minimum)

**CC(=O)C/C=C\[C@@H](O)[SiH3], C6H12O2Si**

Rotational constants (GHz): 3.263, 0.677, 0.619

21
CC(=O)C/C=C\[C@@H](O)[SiH3] C6H12O2Si
C 0.9850 -1.5927 -2.8820
C 0.7282 -1.2584 -1.4426
O 0.4750 -2.1199 -0.6234
C 0.7742 0.2105 -1.0461
C -0.6175 0.7085 -0.7502
C -1.2712 0.6365 0.4150
C -0.8123 0.1198 1.7425
O 0.3864 -0.6376 1.7418
Si -0.4785 1.5729 2.9112
H 0.8726 -2.6581 -3.0535
H 1.9921 -1.2725 -3.1516
H 0.2932 -1.0321 -3.5123
H 1.2073 0.7939 -1.8572
H 1.4081 0.2947 -0.1666
H -1.1532 1.1317 -1.5914
H -2.2827 1.0304 0.4320
H -1.6410 -0.4650 2.1659
H 0.3227 -1.3211 1.0542
H -1.6859 2.4215 2.9916
H 0.6408 2.3629 2.3656
H -0.1431 1.0743 4.2571

**C=C[C@@H](CCO)C[C@H](C=C)C1CC1, C12H20O**

Rotational constants (GHz): 1.234, 0.402, 0.356

33
C=C[C@@H](CCO)C[C@H](C=C)C1CC1 C12H20O
C 0.3059 2.5353 2.6370
C 0.5386 2.2671 1.3507
C 0.6398 0.9131 0.6971
C 0.8889 -0.2582 1.6482
C 2.3238 -0.3783 2.1400
O 2.7174 0.6079 3.0789
C -0.6345 0.7144 -0.1406
C -0.5999 -0.4544 -1.1323
C 0.5359 -0.3190 -2.1009
C 1.5238 -1.2011 -2.2433
C -1.9187 -0.5359 -1.8689
C -3.0749 -1.2367 -1.2170
C -2.3832 -1.8564 -2.4034
H 0.1985 3.5567 2.9727
H 0.2236 1.7603 3.3853
H 0.6031 3.1031 0.6605
H 1.4819 0.9493 -0.0038
H 0.2015 -0.2228 2.4967
H 0.6713 -1.1851 1.1135
H 2.4558 -1.3314 2.6501
H 2.9955 -0.3721 1.2734
H 2.4724 1.4675 2.7288
H -0.8298 1.6318 -0.7056
H -1.4846 0.5835 0.5346
H -0.4739 -1.3949 -0.5874
H 0.5253 0.5722 -2.7234
H 2.3128 -1.0545 -2.9667
H 1.5656 -2.0969 -1.6365
H -2.1594 0.3370 -2.4642
H -4.0669 -0.8365 -1.3591
H -2.8988 -1.6805 -0.2471
H -2.9104 -1.8744 -3.3446
H -1.7461 -2.7101 -2.2225